Electron affinities of radicals (calculated, gas phase, 298.15 K, ±2 kJ/mol):

radical: anion; electron affinity (kJ/mol)
CS(=O)(=O)c1cc(C[NH])c(C=O)o1: CS(=O)(=O)c1cc(C[NH-])c(C=O)o1; 177.8
COc1oc([O])cc1C(N)=O: COc1oc([O-])cc1C(N)=O; 186.7
[CH2]C(=O)Nc1cc([N+](=O)[O-])c(OC)o1: [CH2-]C(=O)Nc1cc([N+](=O)[O-])c(OC)o1; 219.7
[CH2]S(=O)(=O)c1cc(C2CC2)c(O)o1: [CH2-]S(=O)(=O)c1cc(C2CC2)c(O)o1; 233.8
COc1oc([O])cc1[N+](=O)[O-]: COc1oc([O-])cc1[N+](=O)[O-]; 235.5
CS(=O)(=O)c1cc(C2CC2)c([O])o1: CS(=O)(=O)c1cc(C2CC2)c([O-])o1; 246.8
[CH2]S(=O)(=O)c1cc(C2CC2)oc1C#N: [CH2-]S(=O)(=O)c1cc(C2CC2)oc1C#N; 264.6
COc1oc([N]C(C)=O)cc1[N+](=O)[O-]: COc1oc([N-]C(C)=O)cc1[N+](=O)[O-]; 275.0
[CH2]S(=O)(=O)c1cc(CN)c(C=O)o1: [CH2-]S(=O)(=O)c1cc(CN)c(C=O)o1; 284.8
COc1oc(O)cc1C([NH])=O: COc1oc(O)cc1C([NH-])=O; 296.4